# Calculated conformers (isolated molecules, atoms numbered as in the SMILES, hydrogens last, ±0.1 kcal/mol)

## CN(C(=O)[C@H]1C[C@H]2SCC[C@@H]2CN1)c1ccc(Br)c(N)c1

conformer: shape, energy above the lowest (kcal/mol)
1: C1-N2-C3-O4 1°; N2-C3-C5-C6 96°; C1-N2-C14-C15 75°; C17-C19-N20-H39 -23°; C3 on C5 equatorial; S8 on C7 equatorial; C10 on C11 equatorial, 0.00
2: C1-N2-C3-O4 2°; N2-C3-C5-C6 124°; C1-N2-C14-C15 -120°; C17-C19-N20-H39 -158°; C3 on C5 equatorial; S8 on C7 equatorial; C10 on C11 equatorial, 0.32
3: C1-N2-C3-O4 4°; N2-C3-C5-C6 128°; C1-N2-C14-C15 -125°; C17-C19-N20-H39 -157°; C3 on C5 equatorial; S8 on C7 equatorial; C10 on C11 equatorial, 0.37
4: C1-N2-C3-O4 -2°; N2-C3-C5-C6 177°; C1-N2-C14-C15 -72°; C17-C19-N20-H39 -158°; C3 on C5 equatorial; S8 on C7 equatorial; C10 on C11 equatorial, 2.63
5: C1-N2-C3-O4 -174°; N2-C3-C5-C6 87°; C1-N2-C14-C15 -138°; C17-C19-N20-H39 -22°; C3 on C5 equatorial; S8 on C7 equatorial; C10 on C11 equatorial, 3.39

## CN(C(=O)[C@H]1C[C@@H]2SCC[C@H]2CN1)c1ccc(Br)c(N)c1

1: C1-N2-C3-O4 0°; N2-C3-C5-C6 56°; C1-N2-C14-C15 -104°; C17-C19-N20-H39 -157°; C3 on C5 axial; S8 on C7 equatorial; C10 on C11 equatorial, 0.00
2: C1-N2-C3-O4 -1°; N2-C3-C5-C6 -172°; C1-N2-C14-C15 -72°; C17-C19-N20-H39 -158°; C3 on C5 axial; S8 on C7 equatorial; C10 on C11 equatorial, 0.92
3: C1-N2-C3-O4 0°; N2-C3-C5-C6 -171°; C1-N2-C14-C15 104°; C17-C19-N20-H39 -21°; C3 on C5 axial; S8 on C7 equatorial; C10 on C11 equatorial, 1.17
4: C1-N2-C3-O4 -167°; N2-C3-C5-C6 75°; C1-N2-C14-C15 33°; C17-C19-N20-H39 -159°; C3 on C5 axial; S8 on C7 equatorial; C10 on C11 equatorial, 2.87
5: C1-N2-C3-O4 -178°; N2-C3-C5-C6 69°; C1-N2-C14-C15 132°; C17-C19-N20-H39 22°; C3 on C5 axial; S8 on C7 equatorial; C10 on C11 equatorial, 3.25

## CN(C(=O)[C@H]1C[C@@H]2SCC[C@@H]2CN1)c1ccc(Br)c(N)c1

1: C1-N2-C3-O4 3°; N2-C3-C5-C6 133°; C1-N2-C14-C15 52°; C17-C19-N20-H39 -158°; C3 on C5 equatorial; S8 on C7 axial; C10 on C11 equatorial, 0.00
2: C1-N2-C3-O4 0°; N2-C3-C5-C6 127°; C1-N2-C14-C15 -116°; C17-C19-N20-H39 22°; C3 on C5 equatorial; S8 on C7 axial; C10 on C11 equatorial, 0.52
3: C1-N2-C3-O4 3°; N2-C3-C5-C6 133°; C1-N2-C14-C15 -124°; C17-C19-N20-H39 157°; C3 on C5 equatorial; S8 on C7 axial; C10 on C11 equatorial, 0.71
4: C1-N2-C3-O4 -1°; N2-C3-C5-C6 107°; C1-N2-C14-C15 -99°; C17-C19-N20-H39 22°; C3 on C5 equatorial; S8 on C7 axial; C10 on C11 equatorial, 0.87
5: C1-N2-C3-O4 -7°; N2-C3-C5-C6 169°; C1-N2-C14-C15 -58°; C17-C19-N20-H39 -21°; C3 on C5 equatorial; S8 on C7 axial; C10 on C11 equatorial, 1.85

## CN(C(=O)[C@H]1CC[C@H]2C[C@H](P(C)C)NC[C@@H]21)c1ccccc1CN

1: C1-N2-C3-O4 -1°; N2-C3-C5-C6 131°; C9-C10-P11-C12 -102°; C1-N2-C17-C18 106°; C21-C22-C23-N24 34°; C7 on C8 equatorial; P11 on C10 axial; C5 on C16 equatorial, 0.00
2: C1-N2-C3-O4 166°; N2-C3-C5-C6 77°; C9-C10-P11-C12 163°; C1-N2-C17-C18 119°; C21-C22-C23-N24 130°; C7 on C8 equatorial; P11 on C10 axial; C5 on C16 equatorial, 1.20
3: C1-N2-C3-O4 -5°; N2-C3-C5-C6 132°; C9-C10-P11-C12 177°; C1-N2-C17-C18 -71°; C21-C22-C23-N24 118°, 2.94
4: C1-N2-C3-O4 7°; N2-C3-C5-C6 93°; C9-C10-P11-C12 67°; C1-N2-C17-C18 74°; C21-C22-C23-N24 -108°, 3.12
5: C1-N2-C3-O4 170°; N2-C3-C5-C6 75°; C9-C10-P11-C12 -99°; C1-N2-C17-C18 -59°; C21-C22-C23-N24 110°; C7 on C8 equatorial; P11 on C10 axial; C5 on C16 equatorial, 3.51